**Calculated proton affinities of Cn1nnnc1CCl (gas phase, 298.15 K, ±0.02 eV)**

ion formed: atom | proton affinity (eV)
Cn1nn[nH+]c1CCl: N | 9.057
Cn1n[nH+]nc1CCl: N | 9.030
Cn1[nH+]nnc1CCl: N | 8.372